## Reaction energies (computed, isolated molecules, 298.15 K, machine-learned potential, ±1 kcal/mol)

reaction	type	ΔH (kcal/mol)	Gibbs energy of reaction (kcal/mol)
COc1nncnc1N(C)C1(C=O)CCNC1 + ClCl (chlorine) -> COc1nnc(Cl)nc1N(C)C1(C=O)CCNC1 + Cl (hydrogen chloride)	chlorination of the aromatic ring	-27.8	-27.4
COc1nncnc1N(C)C1(C=O)CCNC1 + CO (methanol) -> COc1nncnc1N(C)C1(C(O)OC)CCNC1	addition of methanol to the carbonyl group	-9.6	3.4